## Electron affinities of radicals, calculated (gas phase, 298.15 K, machine-learned potential, ±2 kJ/mol)

| radical | anion | electron affinity (kJ/mol) |
| --- | --- | --- |
| Cc1ccc(C[C](C#N)CC=O)cc1 | Cc1ccc(C[C-](C#N)CC=O)cc1 | 187 |
| Cc1ccc(CC(C#N)[CH]C=O)cc1 | Cc1ccc(CC(C#N)[CH-]C=O)cc1 | 247 |